Computed bond lengths and angles (gas phase, atoms numbered as in the SMILES, hydrogens last):

CC(C)(C)/C=C\C=C\c1ccc(F)cc1

bond,length (Å)
C1-C2,1.530
C2-C3,1.533
C2-C4,1.532
C2-C5,1.517
C5=C6,1.346
C6-C7,1.450
C7=C8,1.346
C8-C9,1.462
C9:C10,1.398
C10:C11,1.390
C11:C12,1.381
C12-F13,1.343
C12:C14,1.385
C14:C15,1.386
C15:C9,1.401

angle,value (degrees)
C1-C2-C3,108.2
C1-C2-C4,108.2
C1-C2-C5,108.0
C3-C2-C4,110.1
C3-C2-C5,111.0
C4-C2-C5,111.2
C2-C5-C6,129.2
C5-C6-C7,128.3
C6-C7-C8,121.9
C7-C8-C9,126.8
C8-C9-C10,118.8
C8-C9-C15,123.1
C10-C9-C15,118.0
C9-C10-C11,121.6

CN(C[C@@H]1CO1)C(=O)Cc1ccc(Cl)cc1

bond,length (Å)
C1-N2,1.452
N2-C3,1.450
C3-C4,1.507
C4-C5,1.456
C5-O6,1.437
N2-C7,1.359
C7=O8,1.225
C7-C9,1.520
C9-C10,1.510
C10:C11,1.392
C11:C12,1.391
C12:C13,1.387
C13-Cl14,1.732
C13:C15,1.389
C15:C16,1.388
O6-C4,1.429
C16:C10,1.396

angle,value (degrees)
C1-N2-C3,116.4
C1-N2-C7,125.2
C3-N2-C7,118.0
N2-C3-C4,113.3
C3-C4-C5,122.4
C3-C4-O6,116.5
C5-C4-O6,59.7
C4-C5-O6,59.2
C5-O6-C4,61.0
N2-C7-O8,121.7
N2-C7-C9,117.9
O8-C7-C9,120.4
C7-C9-C10,111.6
C9-C10-C11,121.4